Calculated tautomeric equilibria (isolated molecules, 298.15 K, machine-learned potential, ±2 kJ/mol)

tautomer A	tautomer B	ΔH (A to B) (kJ/mol)	ΔG (A to B) (kJ/mol)
CSc1ccc(N)o1	CSC1=CCC(=N)O1	16	17
CSc1ccc(NC(C)=O)o1	CSC1=CCC(=NC(C)=O)O1	44	46
CSc1ccc(NC(C)=O)o1	C=C(O)Nc1ccc(SC)o1	100	101
CSc1ccc(NC(C)=O)o1	CSc1ccc(N=C(C)O)o1	29	32
CSc1ccc(NC(C)=O)o1	C=C(O)N=C1CC=C(SC)O1	118	121
CSc1ccc(N[N+](=O)[O-])o1	CSC1=CCC(=N[N+](=O)[O-])O1	23	23